**Calculated effects of one substituent (gas phase, 298.15 K, ±2 kJ/mol)**

Bond dissociation enthalpy

| substituent | molecule | product | bond dissociation enthalpy (kJ/mol) |
| --- | --- | --- | --- |
| 4-aminophenyl | CN(C)CC(N=O)c1ccc(N)cc1 | [CH2]N(C)C + Nc1ccc([CH]N=O)cc1 | 193.9 |
| isopropenyl | C=C(C)C(CN(C)C)N=O | C=C(C)[CH]N=O + [CH2]N(C)C | 194.5 |
| vinyl | C=CC(CN(C)C)N=O | C=C[CH]N=O + [CH2]N(C)C | 194.6 |
| dimethylphosphino | CN(C)CC(N=O)P(C)C | [CH2]N(C)C + CP(C)[CH]N=O | 207.4 |
| amino | CN(C)CC(N)N=O | [CH2]N(C)C + N[CH]N=O | 210.8 |
| methoxy | COC(CN(C)C)N=O | CO[CH]N=O + [CH2]N(C)C | 214.7 |
| H | CN(C)CCN=O | [CH2]N(C)C + [CH2]N=O | 215.0 |

Oxime formation with NO

| substituent | molecule | product | reaction enthalpy (kJ/mol) |
| --- | --- | --- | --- |
| bromo | C=CCC(=O)CBr | C=CCC(CBr)=NO + O | -53.9 |
| nitro | C=CCC(=O)C[N+](=O)[O-] | C=CCC(C[N+](=O)[O-])=NO + O | -53.8 |
| chloro | C=CCC(=O)CCl | C=CCC(CCl)=NO + O | -53.6 |
| methylsulfonyl | C=CCC(=O)CS(C)(=O)=O | C=CCC(CS(C)(=O)=O)=NO + O | -53.5 |
| trifluoromethyl | C=CCC(=O)CC(F)(F)F | C=CCC(CC(F)(F)F)=NO + O | -53.5 |
| dimethylamino | C=CCC(=O)CN(C)C | C=CCC(CN(C)C)=NO + O | -51.1 |
| carboxy | C=CCC(=O)CC(=O)O | C=CCC(CC(=O)O)=NO + O | -50.3 |
| mercapto | C=CCC(=O)CS | C=CCC(CS)=NO + O | -49.8 |
| methoxy | C=CCC(=O)COC | C=CCC(COC)=NO + O | -49.7 |
| cyano | C=CCC(=O)CC#N | C=CCC(CC#N)=NO + O | -49.7 |
| methoxycarbonyl | C=CCC(=O)CC(=O)OC | C=CCC(CC(=O)OC)=NO + O | -49.5 |
| fluoro | C=CCC(=O)CF | C=CCC(CF)=NO + O | -49.4 |
| vinyl | C=CCC(=O)CC=C | C=CCC(CC=C)=NO + O | -49.2 |
| phenyl | C=CCC(=O)Cc1ccccc1 | C=CCC(Cc1ccccc1)=NO + O | -48.8 |
| carbamoyl | C=CCC(=O)CC(N)=O | C=CCC(CC(N)=O)=NO + O | -48.7 |
| methylthio | C=CCC(=O)CSC | C=CCC(CSC)=NO + O | -48.5 |
| H | C=CCC(C)=O | C=CCC(C)=NO + O | -47.8 |
| ethynyl | C#CCC(=O)CC=C | C#CCC(CC=C)=NO + O | -47.7 |
| benzyl | C=CCC(=O)CCc1ccccc1 | C=CCC(CCc1ccccc1)=NO + O | -47.6 |
| dimethylphosphino | C=CCC(=O)CP(C)C | C=CCC(CP(C)C)=NO + O | -46.8 |
| cyclopropyl | C=CCC(=O)CC1CC1 | C=CCC(CC1CC1)=NO + O | -46.7 |
| acetoxy | C=CCC(=O)COC(C)=O | C=CCC(COC(C)=O)=NO + O | -46.4 |
| isopropyl | C=CCC(=O)CC(C)C | C=CCC(CC(C)C)=NO + O | -46.3 |
| ethyl | C=CCC(=O)CCC | C=CCC(CCC)=NO + O | -45.2 |
| tert-butyl | C=CCC(=O)CC(C)(C)C | C=CCC(CC(C)(C)C)=NO + O | -44.9 |
| methyl | C=CCC(=O)CC | C=CCC(CC)=NO + O | -43.4 |
| amino | C=CCC(=O)CN | C=CCC(CN)=NO + O | -43.0 |
| acetamido | C=CCC(=O)CNC(C)=O | C=CCC(CNC(C)=O)=NO + O | -42.8 |
| hydroxymethyl | C=CCC(=O)CCO | C=CCC(CCO)=NO + O | -42.4 |
| hydroxy | C=CCC(=O)CO | C=CCC(CO)=NO + O | -39.9 |
| aminomethyl | C=CCC(=O)CCN | C=CCC(CCN)=NO + O | -38.8 |

Proton affinity

| substituent | molecule | product | proton affinity (kJ/mol) |
| --- | --- | --- | --- |
| nitro | O=[N+]([O-])c1ccncc1F | O=[N+]([O-])c1cc[nH+]cc1F | 851.3 |
| cyano | N#Cc1ccncc1F | N#Cc1cc[nH+]cc1F | 855.5 |
| trifluoromethyl | Fc1cnccc1C(F)(F)F | Fc1c[nH+]ccc1C(F)(F)F | 868.9 |
| methylsulfonyl | CS(=O)(=O)c1ccncc1F | CS(=O)(=O)c1cc[nH+]cc1F | 875.5 |
| formyl | O=Cc1ccncc1F | O=Cc1cc[nH+]cc1F | 881.1 |
| carboxy | O=C(O)c1ccncc1F | O=C(O)c1cc[nH+]cc1F | 887.8 |
| fluoro | Fc1ccncc1F | Fc1cc[nH+]cc1F | 888.0 |
| chloro | Fc1cnccc1Cl | Fc1c[nH+]ccc1Cl | 893.3 |
| carbamoyl | NC(=O)c1ccncc1F | NC(=O)c1cc[nH+]cc1F | 894.3 |
| acetyl | CC(=O)c1ccncc1F | CC(=O)c1cc[nH+]cc1F | 894.6 |
| bromo | Fc1cnccc1Br | Fc1c[nH+]ccc1Br | 895.8 |
| methoxycarbonyl | COC(=O)c1ccncc1F | COC(=O)c1cc[nH+]cc1F | 899.4 |
| H | Fc1cccnc1 (3-fluoropyridine) | Fc1ccc[nH+]c1 | 902.5 |
| ethynyl | C#Cc1ccncc1F | C#Cc1cc[nH+]cc1F | 905.8 |
| acetoxy | CC(=O)Oc1ccncc1F | CC(=O)Oc1cc[nH+]cc1F | 917.2 |
| mercapto | Fc1cnccc1S | Fc1c[nH+]ccc1S | 918.3 |
| hydroxy | Oc1ccncc1F | Oc1cc[nH+]cc1F | 920.7 |
| methyl | Cc1ccncc1F | Cc1cc[nH+]cc1F | 922.5 |
| vinyl | C=Cc1ccncc1F | C=Cc1cc[nH+]cc1F | 923.2 |
| hydroxymethyl | OCc1ccncc1F | OCc1cc[nH+]cc1F | 926.5 |
| ethyl | CCc1ccncc1F | CCc1cc[nH+]cc1F | 926.9 |
| isopropyl | CC(C)c1ccncc1F | CC(C)c1cc[nH+]cc1F | 929.8 |
| benzyl | Fc1cnccc1Cc1ccccc1 | Fc1c[nH+]ccc1Cc1ccccc1 | 931.0 |
| phenyl | Fc1cnccc1-c1ccccc1 | Fc1c[nH+]ccc1-c1ccccc1 | 931.8 |
| tert-butyl | CC(C)(C)c1ccncc1F | CC(C)(C)c1cc[nH+]cc1F | 931.9 |
| methylthio | CSc1ccncc1F | CSc1cc[nH+]cc1F | 932.9 |
| aminomethyl | NCc1ccncc1F | NCc1cc[nH+]cc1F | 933.9 |
| cyclopropyl | Fc1cnccc1C1CC1 | Fc1c[nH+]ccc1C1CC1 | 936.4 |
| methoxy | COc1ccncc1F | COc1cc[nH+]cc1F | 937.4 |
| acetamido | CC(=O)Nc1ccncc1F | CC(=O)Nc1cc[nH+]cc1F | 940.9 |
| amino | Nc1ccncc1F | Nc1cc[nH+]cc1F | 958.0 |
| dimethylamino | CN(C)c1ccncc1F | CN(C)c1cc[nH+]cc1F | 976.6 |